# Bond strengths of CN(C)c1occ2c1CCCC(C(F)(F)F)C2, calculated (isolated molecules, 298.15 K, ±3 kJ/mol)

bond  radicals formed                          bond dissociation enthalpy (kJ/mol)
C-F   CN(C)c1occ2c1CCCC([C](F)F)C2 + [F]       533.9
C-H   CN(C)c1o[c]c2c1CCCC(C(F)(F)F)C2 + [H]    495.5
C-N   C[N]C + FC(F)(F)C1CCCc2[c]occ2C1         432.0
C-C   CN(C)c1occ2c1CCC[CH]C2 + F[C](F)F        418.8
C-H   CN(C)c1occ2c1C[CH]CC(C(F)(F)F)C2 + [H]   414.2
C-H   CN(C)c1occ2c1CCC[C](C(F)(F)F)C2 + [H]    413.6
C-H   CN(C)c1occ2c1CC[CH]C(C(F)(F)F)C2 + [H]   412.6
C-H   [CH2]N(C)c1occ2c1CCCC(C(F)(F)F)C2 + [H]  388.4
C-H   CN(C)c1occ2c1CCCC(C(F)(F)F)[CH]2 + [H]   380.7
C-H   CN(C)c1occ2c1[CH]CCC(C(F)(F)F)C2 + [H]   376.7
C-N   [CH3] + C[N]c1occ2c1CCCC(C(F)(F)F)C2     244.1